Geometry, computed (gas phase, Å, at the energy minimum)

CS(=O)(=O)[C@@H]1S[C@@H]2OC[C@H](C(=O)CB(O)O)[C@@H]2[C@H]1NO, C9H16BNO7S2:

36
CS(=O)(=O)[C@@H]1S[C@@H]2OC[C@H](C(=O)CB(O)O)[C@@H]2[C@H]1NO
C 0.062 1.951 -1.301
H -2.794 -4.020 -2.423
N 0.621 -1.380 0.440
O 1.701 -1.928 -0.308
O -2.098 -0.349 1.487
H 0.038 0.433 1.208
C -0.260 0.482 -0.929
H -2.951 2.388 -0.356
S 2.789 0.635 1.727
C 0.544 0.077 0.310
O -1.092 2.718 -1.117
H 0.780 -1.623 1.413
O -1.182 -2.903 -1.078
H -3.742 -2.022 0.591
H 0.388 2.086 -2.328
H 4.681 1.574 0.691
C 4.124 1.774 1.602
C -1.947 1.992 -0.238
O 3.333 -0.703 1.670
H -0.636 -2.385 -0.453
C 1.881 0.817 0.200
O 1.959 1.005 2.830
H 2.516 0.382 -0.571
H -4.011 -1.075 -0.876
H 4.745 1.593 2.478
S 1.437 2.517 -0.199
H 3.726 2.785 1.616
H 2.492 -1.746 0.226
O -3.300 -3.346 -1.963
H -1.627 2.101 0.802
C -1.787 0.546 -0.695
C -3.243 -1.524 -0.242
C -2.359 -0.453 0.304
B -2.502 -2.629 -1.119
H -0.001 -0.193 -1.744
H -2.285 0.424 -1.658

Rotational constants (GHz): 0.478, 0.211, 0.173

CS(=O)(=O)[C@@H]1SCC[C@@H]1/N=N/Cc1cccc(O)c1, C12H16N2O3S2:

35
CS(=O)(=O)[C@@H]1SCC[C@@H]1/N=N/Cc1cccc(O)c1
H 3.377 3.534 0.058
H 2.724 -1.389 1.628
O 0.953 -3.238 -1.616
S 0.546 -2.144 -0.785
H 0.713 0.203 -1.005
H 0.937 3.752 0.389
C 2.820 2.720 0.501
H 2.221 -0.692 -1.358
C 1.144 -0.655 -1.512
C 2.753 0.488 1.373
C -2.016 -1.209 0.101
O 3.390 -0.690 1.603
H -1.466 -3.156 -0.614
H 0.856 -0.187 2.081
C -0.766 1.890 1.434
C -3.178 -0.687 -1.984
H -4.055 -0.869 -2.599
C 0.733 1.803 1.272
H -2.047 -1.647 1.099
N -1.367 0.541 1.346
S -1.844 -1.785 -2.560
H -1.186 2.527 0.655
C 3.479 1.540 0.823
C -1.250 -2.116 -0.871
H 0.899 -0.666 -2.568
H 4.533 1.410 0.629
C 1.398 0.640 1.646
H -1.038 2.287 2.410
H -3.924 -2.014 -0.458
C -3.402 -1.060 -0.525
H -2.869 0.350 -2.085
C 1.448 2.849 0.696
O 0.893 -2.160 0.614
N -1.427 0.135 0.177
H -3.983 -0.306 0.006

Rotational constants (GHz): 0.524, 0.255, 0.204

CS(=O)(=O)[C@@H]1SCCC[C@@H]1S(N)(=O)=O, C6H13NO4S3:

27
CS(=O)(=O)[C@@H]1SCCC[C@@H]1S(N)(=O)=O
O -0.809 -2.048 2.799
O -2.059 -0.542 -1.387
C -0.477 0.879 0.183
H 2.591 0.427 1.729
S -0.946 0.364 -1.487
H -1.383 1.329 0.592
S 0.773 2.183 0.123
N -1.359 -2.512 0.471
O 0.223 -0.048 -2.210
S -1.307 -1.378 1.637
O -2.509 -0.609 1.703
C 1.275 -0.943 0.716
H -0.763 2.583 -2.285
H -2.387 2.223 -1.600
C -1.562 1.855 -2.204
H 3.357 -0.493 0.439
C 2.446 0.038 0.719
H 0.156 0.268 2.079
H -1.975 -2.271 -0.295
C -0.015 -0.241 1.124
H 3.067 1.912 -0.169
H -1.921 1.554 -3.186
H -1.476 -3.432 0.866
H 2.186 0.845 -1.274
C 2.251 1.196 -0.247
H 1.465 -1.743 1.430
H 1.156 -1.394 -0.268

Rotational constants (GHz): 0.710, 0.482, 0.367

CS(=O)(=O)[C@@H]1SCCC[C@H]1S(N)(=O)=O, C6H13NO4S3:

27
CS(=O)(=O)[C@@H]1SCCC[C@H]1S(N)(=O)=O
H 0.332 1.709 0.049
C -1.913 -0.755 -1.016
C 0.732 -0.332 0.488
H -1.912 1.405 -1.003
S 0.041 -1.989 0.502
H -1.492 -2.877 -1.010
C -0.258 0.804 0.211
H -0.284 -1.908 -1.870
H -1.093 3.422 1.880
O -0.173 1.245 2.770
C -1.189 0.589 -0.985
O -2.328 0.408 1.841
H -0.575 0.685 -1.882
H -2.595 -0.836 -0.172
S 2.122 -0.151 -0.657
H -2.636 2.828 1.569
H 2.891 -2.315 -0.125
H 1.178 -0.175 1.472
H -2.505 -0.798 -1.932
H 4.165 -1.201 -0.711
N -1.647 2.732 1.393
O 1.714 -0.560 -1.972
O 2.648 1.171 -0.463
C 3.305 -1.314 -0.055
S -1.147 1.200 1.723
C -0.952 -1.931 -1.012
H 3.571 -1.056 0.966

Rotational constants (GHz): 0.774, 0.420, 0.357

CS(=O)(=O)[C@@H]1SCCc2ccncc21, C9H11NO2S2:

25
CS(=O)(=O)[C@@H]1SCCc2ccncc21
H -1.215 1.325 -3.243
H 0.753 -2.451 2.673
O 1.687 -1.677 0.153
C -0.709 1.527 -2.308
C -0.110 0.933 -0.086
H -2.137 -2.507 -0.524
H 1.270 -0.981 3.568
S 1.556 -0.748 1.239
H -1.517 -0.985 -2.459
C 0.584 2.148 -0.030
S -1.419 -1.145 1.242
C -1.367 -1.741 -0.464
C -0.790 0.610 -1.260
H -0.135 0.658 2.035
H 0.078 3.412 -2.963
H -2.692 -0.310 -1.343
H 2.493 -2.070 2.865
C -0.079 0.047 1.133
C 1.492 -1.661 2.750
O 2.524 0.297 1.402
H -0.397 -2.199 -0.642
C -1.648 -0.616 -1.440
H 1.115 2.411 0.877
C 0.012 2.698 -2.153
N 0.651 3.025 -1.025

Rotational constants (GHz): 0.866, 0.529, 0.390

CS(=O)(=O)[C@@H]1SCO[C@@H]1CCC[C@@H]1OCCCS1, C11H20O4S3:

38
CS(=O)(=O)[C@@H]1SCO[C@@H]1CCC[C@@H]1OCCCS1
H -0.684 -1.478 -2.984
H -1.547 0.225 4.885
C -1.526 0.541 1.560
C -0.852 0.106 -1.562
H 1.849 -0.080 -5.042
C 1.181 -1.511 -1.988
H 3.448 1.246 -0.785
C -1.080 2.003 3.772
O 3.357 -1.586 -0.560
H -2.355 -1.368 -1.166
C 1.176 -0.698 -4.455
H 0.687 0.092 2.800
S 2.243 -0.709 -0.767
H 3.416 0.499 -2.410
S -2.387 1.816 2.533
S 2.136 -1.922 -3.465
C 2.827 0.766 -1.539
C -2.418 0.077 0.428
H 0.059 -1.268 3.742
O 1.426 -0.339 0.357
H -1.538 0.699 -2.171
H -0.601 0.994 1.184
C -0.030 -0.724 -2.524
H -0.993 -1.442 -0.055
H 0.111 0.804 5.099
H -2.870 0.945 -0.057
H -0.216 2.478 3.303
H 0.874 -2.419 -1.469
O -1.199 -0.584 2.332
H 0.484 -1.240 -5.103
H -0.214 0.802 -1.019
C -0.690 0.659 4.369
O 0.487 0.114 -3.549
C -1.652 -0.759 -0.594
H -1.467 2.681 4.530
H 1.982 1.393 -1.808
H -3.224 -0.508 0.873
C -0.200 -0.307 3.304

Rotational constants (GHz): 0.646, 0.171, 0.151